Bond dissociation enthalpy by substituent, calculated (isolated molecules, 298.15 K, ±2 kJ/mol):

| substituent | molecule | product | bond dissociation enthalpy (kJ/mol) |
| --- | --- | --- | --- |
| dimethylamino | CN(C)c1ccc(OS(C)(=O)=O)cc1 | CN(C)c1[c]cc(OS(C)(=O)=O)cc1 + [H] | 467 |
| acetamido | CC(=O)Nc1ccc(OS(C)(=O)=O)cc1 | CC(=O)Nc1[c]cc(OS(C)(=O)=O)cc1 + [H] | 475 |
| hydroxy | CS(=O)(=O)Oc1ccc(O)cc1 | CS(=O)(=O)Oc1c[c]c(O)cc1 + [H] | 476 |
| formyl | CS(=O)(=O)Oc1ccc(C=O)cc1 | CS(=O)(=O)Oc1c[c]c(C=O)cc1 + [H] | 476 |
| bromo | CS(=O)(=O)Oc1ccc(Br)cc1 | CS(=O)(=O)Oc1c[c]c(Br)cc1 + [H] | 479 |

| substituent | molecule | product | bond dissociation enthalpy (kJ/mol) |
| --- | --- | --- | --- |
| tert-butyl | COCC(N)CC(C)(C)C | COC[CH]N + [CH2]C(C)(C)C | 339 |
| chloro | COCC(N)CCl | COC[CH]N + [CH2]Cl | 345 |
| acetoxy | COCC(N)COC(C)=O | COC[CH]N + [CH2]OC(C)=O | 347 |
| H | COCC(C)N | COC[CH]N + [CH3] | 350 |
| methylsulfonyl | COCC(N)CS(C)(=O)=O | COC[CH]N + [CH2]S(C)(=O)=O | 361 |

| substituent | molecule | product | bond dissociation enthalpy (kJ/mol) |
| --- | --- | --- | --- |
| amino | CSc1ccc2ccc(N)cc2n1 | CSc1c[c]c2ccc(N)cc2n1 + [H] | 470 |
| cyclopropyl | CSc1ccc2ccc(C3CC3)cc2n1 | CSc1c[c]c2ccc(C3CC3)cc2n1 + [H] | 470 |
| vinyl | C=Cc1ccc2ccc(SC)nc2c1 | C=Cc1ccc2[c]cc(SC)nc2c1 + [H] | 471 |
| fluoro | CSc1ccc2ccc(F)cc2n1 | CSc1c[c]c2ccc(F)cc2n1 + [H] | 471 |
| methoxycarbonyl | COC(=O)c1ccc2ccc(SC)nc2c1 | COC(=O)c1ccc2[c]cc(SC)nc2c1 + [H] | 471 |